Geometry, computed (gas phase, Å, at the energy minimum)

28
C12H14N2
H -2.649 -0.542 -0.619
H 3.077 1.184 -0.169
C -1.735 0.047 -0.566
C 1.755 -1.310 0.121
C -2.213 -2.620 0.432
C 2.362 1.178 -1.002
C -0.610 -0.842 -0.118
C -0.860 -2.147 0.325
H -1.158 3.212 0.749
C 0.169 -3.035 0.652
H 1.135 2.813 0.215
C -0.943 2.364 0.094
N 0.995 0.913 -0.589
H 2.291 -3.282 0.766
N -3.297 -3.016 0.529
H -1.508 0.394 -1.578
H 2.679 0.432 -1.728
H 2.785 -0.994 0.052
H -2.963 1.666 0.118
C 0.729 -0.413 -0.188
H -1.964 0.960 1.374
H -1.023 2.721 -0.936
H 2.394 2.154 -1.481
C 0.495 1.940 0.339
H 0.616 1.599 1.375
C 1.479 -2.610 0.530
C -1.969 1.268 0.325
H -0.071 -4.035 0.980

Structure: CN1CCCCc2c(C#N)cccc21